## Conformers (calculated, gas phase, atoms numbered as in the SMILES, hydrogens last, ±0.4 kJ/mol)

### C#COB(O)[C@H]1C[C@](C#C)(C#N)[C@H]2[C@H](C(F)(F)F)CNC[C@@]12OC

conformer: shape | relative energy (kJ/mol)
- 1: C2-O3-B4-O5 2°; O3-B4-O5-H26 0°; O3-B4-C6-C7 -53°; C13-C14-C15-F16 -76°; C21-C22-O23-C24 62°; C8 on C13 axial; C15 on C14 axial; O23 on C22 axial; C6 on C22 equatorial | 0.0
- 2: C2-O3-B4-O5 1°; O3-B4-O5-H26 -1°; O3-B4-C6-C7 -27°; C13-C14-C15-F16 170°; C21-C22-O23-C24 170° | 5.6
- 3: C2-O3-B4-O5 -1°; O3-B4-O5-H26 0°; O3-B4-C6-C7 116°; C13-C14-C15-F16 -69°; C21-C22-O23-C24 66° | 9.4
- 4: C2-O3-B4-O5 175°; O3-B4-O5-H26 0°; O3-B4-C6-C7 151°; C13-C14-C15-F16 -69°; C21-C22-O23-C24 -165° | 10.1
- 5: C2-O3-B4-O5 180°; O3-B4-O5-H26 -1°; O3-B4-C6-C7 117°; C13-C14-C15-F16 -70°; C21-C22-O23-C24 71° | 13.4

### C#COB(O)[C@H]1C[C@](C#C)(C#N)[C@@H]2[C@H](C(F)(F)F)CNC[C@]21OC

- 1: C2-O3-B4-O5 -2°; O3-B4-O5-H26 0°; O3-B4-C6-C7 156°; C13-C14-C15-F16 46°; C21-C22-O23-C24 59°; C8 on C13 equatorial; C15 on C14 axial; O23 on C22 axial; C6 on C22 equatorial | 0.0
- 2: C2-O3-B4-O5 -2°; O3-B4-O5-H26 0°; O3-B4-C6-C7 158°; C13-C14-C15-F16 164°; C21-C22-O23-C24 77°; C8 on C13 equatorial; C15 on C14 axial; O23 on C22 axial; C6 on C22 equatorial | 1.4
- 3: C2-O3-B4-O5 179°; O3-B4-O5-H26 0°; O3-B4-C6-C7 152°; C13-C14-C15-F16 48°; C21-C22-O23-C24 59°; C8 on C13 equatorial; C15 on C14 axial; O23 on C22 axial; C6 on C22 equatorial | 3.4
- 4: C2-O3-B4-O5 2°; O3-B4-O5-H26 179°; O3-B4-C6-C7 -36°; C13-C14-C15-F16 -78°; C21-C22-O23-C24 59°; C8 on C13 equatorial; C15 on C14 axial; O23 on C22 axial; C6 on C22 equatorial | 13.7
- 5: C2-O3-B4-O5 175°; O3-B4-O5-H26 178°; O3-B4-C6-C7 -50°; C13-C14-C15-F16 162°; C21-C22-O23-C24 59°; C8 on C13 equatorial; C15 on C14 axial; O23 on C22 axial; C6 on C22 equatorial | 16.1

### C#COB(O)[C@H]1C[C@](C#C)(C#N)[C@@H]2[C@@H](C(F)(F)F)CNC[C@]21OC

- 1: C2-O3-B4-O5 1°; O3-B4-O5-H26 -1°; O3-B4-C6-C7 -34°; C13-C14-C15-F16 54°; C21-C22-O23-C24 50°; C8 on C13 equatorial; C15 on C14 equatorial; O23 on C22 axial; C6 on C22 equatorial | 0.0
- 2: C2-O3-B4-O5 180°; O3-B4-O5-H26 0°; O3-B4-C6-C7 151°; C13-C14-C15-F16 54°; C21-C22-O23-C24 50°; C8 on C13 equatorial; C15 on C14 equatorial; O23 on C22 axial; C6 on C22 equatorial | 1.0
- 3: C2-O3-B4-O5 1°; O3-B4-O5-H26 -2°; O3-B4-C6-C7 82°; C13-C14-C15-F16 175°; C21-C22-O23-C24 50°; C8 on C13 equatorial; C15 on C14 equatorial; O23 on C22 axial; C6 on C22 equatorial | 2.8
- 4: C2-O3-B4-O5 -178°; O3-B4-O5-H26 -2°; O3-B4-C6-C7 73°; C13-C14-C15-F16 -177°; C21-C22-O23-C24 77° | 13.2
- 5: C2-O3-B4-O5 -2°; O3-B4-O5-H26 180°; O3-B4-C6-C7 153°; C13-C14-C15-F16 64°; C21-C22-O23-C24 59° | 14.5

### C#C[C@H](C)CC#N

- 1: C2-C3-C5-C6 -175° | 0.0
- 2: C2-C3-C5-C6 66° | 2.7
- 3: C2-C3-C5-C6 -62° | 3.7